Bond lengths and angles of CNC[C@H](C)Sc1cc(S)c2ccncc2c1, computed (isolated molecules, atoms numbered as in the SMILES, hydrogens last)

bond	length (Å)
C1-N2	1.452
N2-C3	1.448
C3-C4	1.519
C4-C5	1.518
C4-S6	1.834
S6-C7	1.771
C7:C8	1.418
C8:C9	1.375
C9-S10	1.762
C9:C11	1.425
C11:C12	1.413
C12:C13	1.370
C13:N14	1.360
N14:C15	1.311
C15:C16	1.419
C16:C17	1.414
C17:C7	1.374
C16:C11	1.413

angle	value (degrees)
C1-N2-C3	112.2
N2-C3-C4	112.1
C3-C4-C5	111.5
C3-C4-S6	112.5
C5-C4-S6	112.0
C4-S6-C7	101.4
S6-C7-C8	119.6
S6-C7-C17	120.6
C8-C7-C17	119.8
C7-C8-C9	121.4
C8-C9-S10	122.5
C8-C9-C11	119.6
S10-C9-C11	117.9
C9-C11-C12	124.1